Bond dissociation enthalpy by substituent (calculated, isolated molecules, 298.15 K, ±2 kJ/mol)

{"substituent": "acetyl", "molecule": "CC(=O)C(C)(C)CC(N)=O", "product": "C[C](CC(N)=O)C(C)=O + [CH3]", "bond_dissociation_enthalpy_kj_per_mol": 320}
{"substituent": "cyano", "molecule": "CC(C)(C#N)CC(N)=O", "product": "[CH3] + C[C](C#N)CC(N)=O", "bond_dissociation_enthalpy_kj_per_mol": 337}
{"substituent": "methylthio", "molecule": "CSC(C)(C)CC(N)=O", "product": "CS[C](C)CC(N)=O + [CH3]", "bond_dissociation_enthalpy_kj_per_mol": 341}
{"substituent": "mercapto", "molecule": "CC(C)(S)CC(N)=O", "product": "[CH3] + C[C](S)CC(N)=O", "bond_dissociation_enthalpy_kj_per_mol": 346}
{"substituent": "tert-butyl", "molecule": "CC(C)(C)C(C)(C)CC(N)=O", "product": "C[C](CC(N)=O)C(C)(C)C + [CH3]", "bond_dissociation_enthalpy_kj_per_mol": 348}
{"substituent": "cyclopropyl", "molecule": "CC(C)(CC(N)=O)C1CC1", "product": "[CH3] + C[C](CC(N)=O)C1CC1", "bond_dissociation_enthalpy_kj_per_mol": 349}
{"substituent": "isopropyl", "molecule": "CC(C)C(C)(C)CC(N)=O", "product": "C[C](CC(N)=O)C(C)C + [CH3]", "bond_dissociation_enthalpy_kj_per_mol": 353}
{"substituent": "acetamido", "molecule": "CC(=O)NC(C)(C)CC(N)=O", "product": "C[C](CC(N)=O)NC(C)=O + [CH3]", "bond_dissociation_enthalpy_kj_per_mol": 357}
{"substituent": "hydroxymethyl", "molecule": "CC(C)(CO)CC(N)=O", "product": "[CH3] + C[C](CO)CC(N)=O", "bond_dissociation_enthalpy_kj_per_mol": 363}
{"substituent": "methyl", "molecule": "CC(C)(C)CC(N)=O", "product": "[CH3] + C[C](C)CC(N)=O", "bond_dissociation_enthalpy_kj_per_mol": 363}
{"substituent": "trifluoromethyl", "molecule": "CC(C)(CC(N)=O)C(F)(F)F", "product": "[CH3] + C[C](CC(N)=O)C(F)(F)F", "bond_dissociation_enthalpy_kj_per_mol": 369}
{"substituent": "fluoro", "molecule": "CC(C)(F)CC(N)=O", "product": "[CH3] + C[C](F)CC(N)=O", "bond_dissociation_enthalpy_kj_per_mol": 382}

{"substituent": "H", "molecule": "O=[N+]([O-])c1ccncc1", "product": "O=[N+]([O-])c1[c]cncc1 + [H]", "bond_dissociation_enthalpy_kj_per_mol": 487}
{"substituent": "aminomethyl", "molecule": "NCc1cc([N+](=O)[O-])ccn1", "product": "NCc1cc([N+](=O)[O-])[c]cn1 + [H]", "bond_dissociation_enthalpy_kj_per_mol": 487}
{"substituent": "methoxycarbonyl", "molecule": "COC(=O)c1cc([N+](=O)[O-])ccn1", "product": "COC(=O)c1cc([N+](=O)[O-])[c]cn1 + [H]", "bond_dissociation_enthalpy_kj_per_mol": 488}
{"substituent": "benzyl", "molecule": "O=[N+]([O-])c1ccnc(Cc2ccccc2)c1", "product": "O=[N+]([O-])c1[c]cnc(Cc2ccccc2)c1 + [H]", "bond_dissociation_enthalpy_kj_per_mol": 488}
{"substituent": "acetyl", "molecule": "CC(=O)c1cc([N+](=O)[O-])ccn1", "product": "CC(=O)c1cc([N+](=O)[O-])[c]cn1 + [H]", "bond_dissociation_enthalpy_kj_per_mol": 488}
{"substituent": "formyl", "molecule": "O=Cc1cc([N+](=O)[O-])ccn1", "product": "O=Cc1cc([N+](=O)[O-])[c]cn1 + [H]", "bond_dissociation_enthalpy_kj_per_mol": 488}
{"substituent": "trifluoromethyl", "molecule": "O=[N+]([O-])c1ccnc(C(F)(F)F)c1", "product": "O=[N+]([O-])c1[c]cnc(C(F)(F)F)c1 + [H]", "bond_dissociation_enthalpy_kj_per_mol": 489}
{"substituent": "cyano", "molecule": "N#Cc1cc([N+](=O)[O-])ccn1", "product": "N#Cc1cc([N+](=O)[O-])[c]cn1 + [H]", "bond_dissociation_enthalpy_kj_per_mol": 490}
{"substituent": "hydroxymethyl", "molecule": "O=[N+]([O-])c1ccnc(CO)c1", "product": "O=[N+]([O-])c1[c]cnc(CO)c1 + [H]", "bond_dissociation_enthalpy_kj_per_mol": 490}
{"substituent": "acetamido", "molecule": "CC(=O)Nc1cc([N+](=O)[O-])ccn1", "product": "CC(=O)Nc1cc([N+](=O)[O-])[c]cn1 + [H]", "bond_dissociation_enthalpy_kj_per_mol": 491}
{"substituent": "carboxy", "molecule": "O=C(O)c1cc([N+](=O)[O-])ccn1", "product": "O=C(O)c1cc([N+](=O)[O-])[c]cn1 + [H]", "bond_dissociation_enthalpy_kj_per_mol": 491}
{"substituent": "dimethylamino", "molecule": "CN(C)c1cc([N+](=O)[O-])ccn1", "product": "CN(C)c1cc([N+](=O)[O-])[c]cn1 + [H]", "bond_dissociation_enthalpy_kj_per_mol": 492}